## Reaction enthalpies from bond strengths (calculated, gas phase, 298.15 K, bond dissociation enthalpies in kcal/mol, ±0.5 kcal/mol)

COC(C)=NCOC(F)(F)F + O -> CO + CC(O)=NCOC(F)(F)F
Broken: C-O in COC(C)=NCOC(F)(F)F 74.2, O-H in O 118.6
Formed: C-O in CO 91.8, O-H in CC(O)=NCOC(F)(F)F 96.8
ΔH = 192.8 - 188.6 = 4.2 kcal/mol

COC(C)=NC[N+](=O)[O-] + [H][H] -> O=[NH+][O-] + CN=C(C)OC
Broken: N-C in COC(C)=NC[N+](=O)[O-] 51.0, H-H in [H][H] 104.1
Formed: N-H in O=[NH+][O-] 70.4, C-H in CN=C(C)OC 89.1
ΔH = 155.1 - 159.5 = -4.4 kcal/mol

COC(C)=NC[SiH3] + N -> COC(CN)=NC[SiH3] + [H][H]
Broken: C-H in COC(C)=NC[SiH3] 95.1, N-H in N 107.2
Formed: C-N in COC(CN)=NC[SiH3] 77.1, H-H in [H][H] 104.1
ΔH = 202.3 - 181.2 = 21.1 kcal/mol